## Conformers, computed (gas phase, atoms numbered as in the SMILES, hydrogens last, ±0.1 kcal/mol)

### NCCC(Br)Br

conformer,shape,relative energy (kcal/mol)
1,H7-N1-C2-C3 167°; N1-C2-C3-C4 -60°; C2-C3-C4-Br5 170°,0.00
2,H7-N1-C2-C3 87°; N1-C2-C3-C4 -52°; C2-C3-C4-Br5 -59°,0.53
3,H7-N1-C2-C3 -69°; N1-C2-C3-C4 56°; C2-C3-C4-Br5 -177°,1.32
4,H7-N1-C2-C3 73°; N1-C2-C3-C4 -177°; C2-C3-C4-Br5 64°,1.58
5,H7-N1-C2-C3 68°; N1-C2-C3-C4 176°; C2-C3-C4-Br5 -172°,1.67

### NCC[C@@H](Br)C(F)(F)F

conformer,shape,relative energy (kcal/mol)
1,H10-N1-C2-C3 76°; N1-C2-C3-C4 60°; C2-C3-C4-Br5 69°; C3-C4-C6-F7 -180°,0.00
2,H10-N1-C2-C3 154°; N1-C2-C3-C4 51°; C2-C3-C4-Br5 59°; C3-C4-C6-F7 -60°,0.78
3,H10-N1-C2-C3 -70°; N1-C2-C3-C4 56°; C2-C3-C4-Br5 61°; C3-C4-C6-F7 -59°,1.57
4,H10-N1-C2-C3 172°; N1-C2-C3-C4 179°; C2-C3-C4-Br5 67°; C3-C4-C6-F7 -57°,1.84
5,H10-N1-C2-C3 -56°; N1-C2-C3-C4 179°; C2-C3-C4-Br5 69°; C3-C4-C6-F7 -58°,1.92